Reaction enthalpies from bond strengths, computed (isolated molecules, 298.15 K, bond dissociation enthalpies in kcal/mol, from a machine-learned potential, ±0.5 kcal/mol)

N#CC(O)(CS)CCO + water, O -> N#CC(O)(O)CCO + methanethiol, CS
Broken: C-C in N#CC(O)(CS)CCO 71.9, O-H in water, O 118.6
Formed: C-O in N#CC(O)(O)CCO 88.2, C-H in methanethiol, CS 94.8
ΔH = 190.5 - 183.0 = 7.5 kcal/mol

N#CC(O)(Cl)CCO + chloromethane, CCl -> CC(O)CC(O)(Cl)C#N + hydrogen chloride, Cl
Broken: C-H in N#CC(O)(Cl)CCO 96.0, C-Cl in chloromethane, CCl 83.6
Formed: C-C in CC(O)CC(O)(Cl)C#N 88.5, H-Cl in hydrogen chloride, Cl 103.0
ΔH = 179.6 - 191.5 = -11.9 kcal/mol

N#CC(O)(F)CN + hydrogen, [H][H] -> methylamine, CN + N#CC(O)F
Broken: C-C in N#CC(O)(F)CN 84.7, H-H in hydrogen, [H][H] 104.1
Formed: C-H in methylamine, CN 92.7, C-H in N#CC(O)F 94.1
ΔH = 188.8 - 186.8 = 2.0 kcal/mol

N#CC(O)(F)Cc1ccccc1 + ammonia, N -> hydroxylamine, NO + N#CC(F)Cc1ccccc1
Broken: O-C in N#CC(O)(F)Cc1ccccc1 95.1, N-H in ammonia, N 107.2
Formed: O-N in hydroxylamine, NO 63.6, C-H in N#CC(F)Cc1ccccc1 92.0
ΔH = 202.3 - 155.6 = 46.7 kcal/mol